# Bonds broken and formed, computed (isolated molecules, 298.15 K, bond dissociation enthalpies in kJ/mol, machine-learned potential, ±2 kJ/mol)

CSCC(C=O)C1CO1 + CCl (chloromethane) -> CSC (dimethyl sulfide) + O=CC(CCl)C1CO1; broken S-C in CSCC(C=O)C1CO1 305, C-Cl in CCl (chloromethane) 350; formed S-C in CSC (dimethyl sulfide) 304, C-Cl in O=CC(CCl)C1CO1 353; ΔH 655 - 657 = -2 kJ/mol